## Bond dissociation enthalpies, calculated (gas phase, 298.15 K, machine-learned potential, ±2 kJ/mol)

### COc1ncccc1[N+](=O)[O-]

{"bond": "C-H", "radicals_formed": "COc1nc[c]cc1[N+](=O)[O-] + hydrogen atom ([H])", "bond_dissociation_enthalpy_kj_per_mol": 483}
{"bond": "C-H", "radicals_formed": "COc1ncc[c]c1[N+](=O)[O-] + hydrogen atom ([H])", "bond_dissociation_enthalpy_kj_per_mol": 482}
{"bond": "C-H", "radicals_formed": "COc1n[c]ccc1[N+](=O)[O-] + hydrogen atom ([H])", "bond_dissociation_enthalpy_kj_per_mol": 454}
{"bond": "C-O", "radicals_formed": "methoxy radical (C[O]) + O=[N+]([O-])c1[c]nccc1", "bond_dissociation_enthalpy_kj_per_mol": 427}
{"bond": "C-H", "radicals_formed": "[CH2]Oc1ncccc1[N+](=O)[O-] + hydrogen atom ([H])", "bond_dissociation_enthalpy_kj_per_mol": 416}
{"bond": "C-O", "radicals_formed": "methyl radical ([CH3]) + [O]c1ncccc1[N+](=O)[O-]", "bond_dissociation_enthalpy_kj_per_mol": 318}
{"bond": "C-N", "radicals_formed": "COc1[c]cccn1 + O=[N+][O-]", "bond_dissociation_enthalpy_kj_per_mol": 287}

### CS(=O)(=O)c1cccnc1C(=O)O

{"bond": "C-H", "radicals_formed": "CS(=O)(=O)c1[c]ccnc1C(=O)O + hydrogen atom ([H])", "bond_dissociation_enthalpy_kj_per_mol": 481}
{"bond": "C-H", "radicals_formed": "CS(=O)(=O)c1c[c]cnc1C(=O)O + hydrogen atom ([H])", "bond_dissociation_enthalpy_kj_per_mol": 480}
{"bond": "O-H", "radicals_formed": "CS(=O)(=O)c1cccnc1C([O])=O + hydrogen atom ([H])", "bond_dissociation_enthalpy_kj_per_mol": 471}
{"bond": "C-O", "radicals_formed": "CS(=O)(=O)c1cccnc1[C]=O + hydroxyl radical ([OH])", "bond_dissociation_enthalpy_kj_per_mol": 459}
{"bond": "C-H", "radicals_formed": "CS(=O)(=O)c1cc[c]nc1C(=O)O + hydrogen atom ([H])", "bond_dissociation_enthalpy_kj_per_mol": 458}
{"bond": "C-H", "radicals_formed": "[CH2]S(=O)(=O)c1cccnc1C(=O)O + hydrogen atom ([H])", "bond_dissociation_enthalpy_kj_per_mol": 435}
{"bond": "C-C", "radicals_formed": "CS(=O)(=O)c1[c]nccc1 + O=[C]O", "bond_dissociation_enthalpy_kj_per_mol": 409}
{"bond": "C-S", "radicals_formed": "C[S](=O)=O + O=C(O)c1[c]cccn1", "bond_dissociation_enthalpy_kj_per_mol": 328}
{"bond": "C-S", "radicals_formed": "methyl radical ([CH3]) + O=C(O)c1ncccc1[S](=O)=O", "bond_dissociation_enthalpy_kj_per_mol": 305}

### CS(=O)(=O)c1cccnc1C=O

{"bond": "C-H", "radicals_formed": "CS(=O)(=O)c1[c]ccnc1C=O + hydrogen atom ([H])", "bond_dissociation_enthalpy_kj_per_mol": 480}
{"bond": "C-H", "radicals_formed": "CS(=O)(=O)c1c[c]cnc1C=O + hydrogen atom ([H])", "bond_dissociation_enthalpy_kj_per_mol": 477}
{"bond": "C-H", "radicals_formed": "CS(=O)(=O)c1cc[c]nc1C=O + hydrogen atom ([H])", "bond_dissociation_enthalpy_kj_per_mol": 454}
{"bond": "C-H", "radicals_formed": "[CH2]S(=O)(=O)c1cccnc1C=O + hydrogen atom ([H])", "bond_dissociation_enthalpy_kj_per_mol": 435}
{"bond": "C-H", "radicals_formed": "CS(=O)(=O)c1cccnc1[C]=O + hydrogen atom ([H])", "bond_dissociation_enthalpy_kj_per_mol": 383}
{"bond": "C-C", "radicals_formed": "CS(=O)(=O)c1[c]nccc1 + formyl radical ([CH]=O)", "bond_dissociation_enthalpy_kj_per_mol": 378}
{"bond": "C-S", "radicals_formed": "C[S](=O)=O + O=Cc1[c]cccn1", "bond_dissociation_enthalpy_kj_per_mol": 331}
{"bond": "C-S", "radicals_formed": "methyl radical ([CH3]) + O=Cc1ncccc1[S](=O)=O", "bond_dissociation_enthalpy_kj_per_mol": 302}

### CS(=O)(=O)c1cccnc1F

{"bond": "C-F", "radicals_formed": "CS(=O)(=O)c1[c]nccc1 + fluorine atom ([F])", "bond_dissociation_enthalpy_kj_per_mol": 523}
{"bond": "C-H", "radicals_formed": "CS(=O)(=O)c1[c]ccnc1F + hydrogen atom ([H])", "bond_dissociation_enthalpy_kj_per_mol": 484}
{"bond": "C-H", "radicals_formed": "CS(=O)(=O)c1c[c]cnc1F + hydrogen atom ([H])", "bond_dissociation_enthalpy_kj_per_mol": 482}
{"bond": "C-H", "radicals_formed": "CS(=O)(=O)c1cc[c]nc1F + hydrogen atom ([H])", "bond_dissociation_enthalpy_kj_per_mol": 458}
{"bond": "C-H", "radicals_formed": "[CH2]S(=O)(=O)c1cccnc1F + hydrogen atom ([H])", "bond_dissociation_enthalpy_kj_per_mol": 438}
{"bond": "C-S", "radicals_formed": "C[S](=O)=O + Fc1[c]cccn1", "bond_dissociation_enthalpy_kj_per_mol": 340}
{"bond": "C-S", "radicals_formed": "methyl radical ([CH3]) + O=[S](=O)c1cccnc1F", "bond_dissociation_enthalpy_kj_per_mol": 309}

### CS(=O)(=O)c1cccnc1S

{"bond": "C-H", "radicals_formed": "CS(=O)(=O)c1c[c]cnc1S + hydrogen atom ([H])", "bond_dissociation_enthalpy_kj_per_mol": 479}
{"bond": "C-H", "radicals_formed": "CS(=O)(=O)c1[c]ccnc1S + hydrogen atom ([H])", "bond_dissociation_enthalpy_kj_per_mol": 478}
{"bond": "C-H", "radicals_formed": "CS(=O)(=O)c1cc[c]nc1S + hydrogen atom ([H])", "bond_dissociation_enthalpy_kj_per_mol": 451}
{"bond": "C-H", "radicals_formed": "[CH2]S(=O)(=O)c1cccnc1S + hydrogen atom ([H])", "bond_dissociation_enthalpy_kj_per_mol": 437}
{"bond": "S-H", "radicals_formed": "CS(=O)(=O)c1cccnc1[S] + hydrogen atom ([H])", "bond_dissociation_enthalpy_kj_per_mol": 368}
{"bond": "C-S", "radicals_formed": "CS(=O)(=O)c1[c]nccc1 + sulfanyl radical ([SH])", "bond_dissociation_enthalpy_kj_per_mol": 357}
{"bond": "C-S", "radicals_formed": "C[S](=O)=O + Sc1[c]cccn1", "bond_dissociation_enthalpy_kj_per_mol": 341}
{"bond": "C-S", "radicals_formed": "methyl radical ([CH3]) + O=[S](=O)c1cccnc1S", "bond_dissociation_enthalpy_kj_per_mol": 306}

### CS(=O)(=O)c1ncccc1-c1ccccc1

{"bond": "C-C", "radicals_formed": "CS(=O)(=O)c1[c]cccn1 + phenyl radical ([c]1ccccc1)", "bond_dissociation_enthalpy_kj_per_mol": 495}
{"bond": "C-H", "radicals_formed": "CS(=O)(=O)c1nc[c]cc1-c1ccccc1 + hydrogen atom ([H])", "bond_dissociation_enthalpy_kj_per_mol": 475}
{"bond": "C-H", "radicals_formed": "CS(=O)(=O)c1ncc[c]c1-c1ccccc1 + hydrogen atom ([H])", "bond_dissociation_enthalpy_kj_per_mol": 472}
{"bond": "C-H", "radicals_formed": "CS(=O)(=O)c1ncccc1-c1cc[c]cc1 + hydrogen atom ([H])", "bond_dissociation_enthalpy_kj_per_mol": 472}
{"bond": "C-H", "radicals_formed": "CS(=O)(=O)c1ncccc1-c1[c]cccc1 + hydrogen atom ([H])", "bond_dissociation_enthalpy_kj_per_mol": 472}
{"bond": "C-H", "radicals_formed": "CS(=O)(=O)c1ncccc1-c1c[c]ccc1 + hydrogen atom ([H])", "bond_dissociation_enthalpy_kj_per_mol": 472}
{"bond": "C-H", "radicals_formed": "CS(=O)(=O)c1n[c]ccc1-c1ccccc1 + hydrogen atom ([H])", "bond_dissociation_enthalpy_kj_per_mol": 455}
{"bond": "C-H", "radicals_formed": "[CH2]S(=O)(=O)c1ncccc1-c1ccccc1 + hydrogen atom ([H])", "bond_dissociation_enthalpy_kj_per_mol": 439}
{"bond": "C-S", "radicals_formed": "C[S](=O)=O + [c]1ncccc1-c1ccccc1", "bond_dissociation_enthalpy_kj_per_mol": 306}
{"bond": "C-S", "radicals_formed": "methyl radical ([CH3]) + O=[S](=O)c1ncccc1-c1ccccc1", "bond_dissociation_enthalpy_kj_per_mol": 305}

### CS(=O)(=O)c1ncccc1Br

{"bond": "C-H", "radicals_formed": "CS(=O)(=O)c1nc[c]cc1Br + hydrogen atom ([H])", "bond_dissociation_enthalpy_kj_per_mol": 476}
{"bond": "C-H", "radicals_formed": "CS(=O)(=O)c1ncc[c]c1Br + hydrogen atom ([H])", "bond_dissociation_enthalpy_kj_per_mol": 476}
{"bond": "C-H", "radicals_formed": "CS(=O)(=O)c1n[c]ccc1Br + hydrogen atom ([H])", "bond_dissociation_enthalpy_kj_per_mol": 457}
{"bond": "C-H", "radicals_formed": "[CH2]S(=O)(=O)c1ncccc1Br + hydrogen atom ([H])", "bond_dissociation_enthalpy_kj_per_mol": 439}
{"bond": "C-Br", "radicals_formed": "CS(=O)(=O)c1[c]cccn1 + bromine atom ([Br])", "bond_dissociation_enthalpy_kj_per_mol": 334}
{"bond": "C-S", "radicals_formed": "methyl radical ([CH3]) + O=[S](=O)c1ncccc1Br", "bond_dissociation_enthalpy_kj_per_mol": 308}
{"bond": "C-S", "radicals_formed": "C[S](=O)=O + Brc1[c]nccc1", "bond_dissociation_enthalpy_kj_per_mol": 306}

### CS(=O)(=O)c1ncccc1C#N

{"bond": "C-C", "radicals_formed": "CS(=O)(=O)c1[c]cccn1 + [C]#N", "bond_dissociation_enthalpy_kj_per_mol": 542}
{"bond": "C-H", "radicals_formed": "CS(=O)(=O)c1nc[c]cc1C#N + hydrogen atom ([H])", "bond_dissociation_enthalpy_kj_per_mol": 480}
{"bond": "C-H", "radicals_formed": "CS(=O)(=O)c1ncc[c]c1C#N + hydrogen atom ([H])", "bond_dissociation_enthalpy_kj_per_mol": 479}
{"bond": "C-H", "radicals_formed": "CS(=O)(=O)c1n[c]ccc1C#N + hydrogen atom ([H])", "bond_dissociation_enthalpy_kj_per_mol": 458}
{"bond": "C-H", "radicals_formed": "[CH2]S(=O)(=O)c1ncccc1C#N + hydrogen atom ([H])", "bond_dissociation_enthalpy_kj_per_mol": 440}
{"bond": "C-S", "radicals_formed": "methyl radical ([CH3]) + N#Cc1cccnc1[S](=O)=O", "bond_dissociation_enthalpy_kj_per_mol": 311}
{"bond": "C-S", "radicals_formed": "C[S](=O)=O + N#Cc1[c]nccc1", "bond_dissociation_enthalpy_kj_per_mol": 302}